**Proton affinities, calculated (gas phase, 298.15 K, ±3 kJ/mol)**

**N#CN(C(=O)O)c1ccc(C(F)(F)F)cc1**

ion formed: atom; proton affinity (kJ/mol)
[NH+]#CN(C(=O)O)c1ccc(C(F)(F)F)cc1: N; 795.4
N#CN(C(O)=[OH+])c1ccc(C(F)(F)F)cc1: O; 767.3
N#CN(C(=O)[OH2+])c1ccc(C(F)(F)F)cc1: O; 652.7

**N#Cc1ccc(CC(F)c2ccncc2)cc1**

N#Cc1ccc(CC(F)c2cc[nH+]cc2)cc1: N; 927.9
[NH+]#Cc1ccc(CC(F)c2ccncc2)cc1: N; 821.4